# Conformers of C[C@H]1Cc2c(ccc3c2CC3)[C@H]([C@H](C)c2ccc(C(N)=O)cn2)C1, computed (isolated molecules, atoms numbered as in the SMILES, hydrogens last, from a machine-learned potential, ±0.4 kJ/mol)

conformer,shape,relative energy (kJ/mol)
1,C5-C12-C13-C14 -172°; C12-C13-C15-C16 -112°; C17-C18-C19-N20 -165°; C18-C19-N20-H44 20°,0.0
2,C5-C12-C13-C14 -173°; C12-C13-C15-C16 -112°; C17-C18-C19-N20 -20°; C18-C19-N20-H44 -23°,2.5
3,C5-C12-C13-C14 -174°; C12-C13-C15-C16 68°; C17-C18-C19-N20 -165°; C18-C19-N20-H44 173°,6.8
4,C5-C12-C13-C14 -67°; C12-C13-C15-C16 113°; C17-C18-C19-N20 -165°; C18-C19-N20-H44 20°,7.6
5,C5-C12-C13-C14 -66°; C12-C13-C15-C16 -81°; C17-C18-C19-N20 -164°; C18-C19-N20-H44 21°,8.0